Vibrations of N#Cc1ccc(CC(=O)O)cc1, C9H7NO2 (computed, gas phase, harmonic):

Vibrational wavenumbers, cm⁻¹: 20, 30, 63, 128, 147, 257, 302, 404, 407, 425, 454, 548, 554, 570, 624, 656, 688, 726, 789, 834, 856, 865, 918, 957, 978, 994, 1042, 1121, 1143, 1200, 1218, 1229, 1239, 1312, 1320, 1347, 1393, 1447, 1486, 1548, 1614, 1660, 1818, 2281, 3085, 3147, 3190, 3191, 3212, 3213, 3766
Zero-point energy: 373.3 kJ/mol
Entropy at 298.15 K (vibrations below 60 cm^-1 counted as 60): 427.6 J/(mol K)
Rotational constants (GHz): 2.668, 0.450, 0.423